## Tautomeric equilibria (computed, isolated molecules, 298.15 K, from a machine-learned potential, ±0.5 kcal/mol)

tautomer A	tautomer B	ΔH (A to B) (kcal/mol)	ΔG (A to B) (kcal/mol)
CC(C)c1ccc(C=O)[nH]1	CC(C)=C1C=CC(C=O)N1	26.3	25.7
CC(C)c1ccc(C=O)[nH]1	CC(C)C1=NC(=CO)C=C1	15.0	15.2
CC(C)c1ccc(C=O)[nH]1	CC(C)C1=NC(C=O)C=C1	21.5	21.0
CC(C)c1ccc(C=O)[nH]1	CC(C)=c1ccc(=CO)[nH]1	25.8	24.4
O=C(Nc1ccc2ccccc2c1)NC1CCCCC1	OC(=Nc1ccc2ccccc2c1)NC1CCCCC1	12.0	12.2
O=C(Nc1ccc2ccccc2c1)NC1CCCCC1	OC(=NC1CCCCC1)Nc1ccc2ccccc2c1	16.8	17.0